Electron affinities of radicals, computed (isolated molecules, 298.15 K, from a machine-learned potential, ±0.02 eV):

radical: anion, electron affinity (eV)
[O]C(S)=CC(=O)Cc1ccco1: O=C(C=C([O-])S)Cc1ccco1, 3.403
O=C(C=C(O)[S])Cc1ccco1: O=C(C=C(O)[S-])Cc1ccco1, 3.260
CC(C)c1ccc2c(c1)[N]C=C2C#N: CC(C)c1ccc2c(C#N)c[n-]c2c1, 3.177